# Calculated reaction enthalpies from bond strengths (gas phase, 298.15 K, bond dissociation enthalpies in kJ/mol, ±2 kJ/mol)

O=C1C(Cl)CCC1c1cccs1 + C -> CC1CCC(Cl)C1=O + c1ccsc1: ΔH 14.2 kJ/mol
  broken: C-C in O=C1C(Cl)CCC1c1cccs1 408.8, C-H in C 438.0
  formed: C-C in CC1CCC(Cl)C1=O 339.4, C-H in c1ccsc1 493.2